# Vibrations (computed, gas phase, harmonic)

## COCC[C@H](O)[C@H](O)c1ccc(C)cc1, C12H18O3

Vibrational wavenumbers, cm⁻¹: 26, 42, 47, 64, 80, 84, 134, 171, 201, 217, 238, 246, 294, 327, 345, 374, 388, 409, 423, 465, 500, 549, 562, 602, 619, 650, 735, 776, 825, 836, 856, 860, 918, 965, 985, 990, 993, 1008, 1040, 1065, 1085, 1100, 1115, 1131, 1137, 1162, 1187, 1199, 1217, 1231, 1241, 1245, 1256, 1275, 1289, 1312, 1331, 1352, 1378, 1398, 1418, 1422, 1432, 1441, 1460, 1472, 1484, 1496, 1499, 1502, 1514, 1532, 1556, 1623, 1666, 2999, 3004, 3005, 3025, 3039, 3040, 3062, 3065, 3105, 3111, 3128, 3144, 3163, 3170, 3181, 3201, 3743, 3799
Zero-point energy: 748 kJ/mol
Entropy at 298.15 K (vibrations below 60 cm^-1 counted as 60): 532.1 J/(mol K)
Rotational constants (GHz): 1.432, 0.274, 0.268

## COCC[C@H](O)[C@@H](O)c1ccc(C)cc1, C12H18O3

Vibrational wavenumbers, cm⁻¹: 21, 28, 42, 57, 74, 94, 155, 175, 188, 218, 245, 288, 301, 331, 351, 359, 412, 418, 436, 496, 507, 548, 571, 614, 626, 650, 734, 783, 826, 832, 855, 862, 916, 961, 966, 986, 991, 1009, 1039, 1055, 1065, 1102, 1125, 1132, 1145, 1168, 1190, 1198, 1222, 1229, 1231, 1246, 1260, 1286, 1319, 1327, 1334, 1348, 1394, 1401, 1417, 1428, 1432, 1450, 1460, 1473, 1485, 1496, 1500, 1503, 1514, 1534, 1557, 1626, 1667, 2987, 2999, 3006, 3034, 3039, 3050, 3061, 3065, 3101, 3105, 3126, 3148, 3163, 3170, 3181, 3198, 3734, 3763
Zero-point energy: 749 kJ/mol
Entropy at 298.15 K (vibrations below 60 cm^-1 counted as 60): 529.1 J/(mol K)
Rotational constants (GHz): 1.092, 0.315, 0.274

## COCC[C@H](O)[C@H](O)c1ccc([N+](=O)[O-])cc1, C11H15NO5

Vibrational wavenumbers, cm⁻¹: 31, 34, 44, 60, 70, 97, 127, 149, 174, 224, 228, 270, 275, 295, 317, 390, 406, 419, 442, 481, 494, 502, 523, 538, 632, 637, 683, 696, 722, 771, 817, 846, 855, 859, 875, 890, 946, 978, 988, 1005, 1032, 1035, 1103, 1114, 1126, 1133, 1142, 1148, 1187, 1195, 1218, 1227, 1247, 1257, 1293, 1316, 1328, 1341, 1356, 1365, 1387, 1395, 1412, 1439, 1450, 1464, 1475, 1486, 1506, 1509, 1518, 1537, 1584, 1652, 1655, 2987, 3005, 3015, 3021, 3049, 3080, 3086, 3104, 3147, 3181, 3221, 3235, 3236, 3684, 3785
Zero-point energy: 683 kJ/mol
Entropy at 298.15 K (vibrations below 60 cm^-1 counted as 60): 545.5 J/(mol K)
Rotational constants (GHz): 1.039, 0.193, 0.185